**Reaction enthalpies from bond strengths, calculated (gas phase, 298.15 K, bond dissociation enthalpies in kJ/mol, ±2 kJ/mol)**

CC#CC(=O)O + C → CC#CC(=O)OC + [H][H]
Broken: O-H in CC#CC(=O)O 454.4, C-H in C 438.0
Formed: O-C in CC#CC(=O)OC 363.9, H-H in [H][H] 435.4
ΔH = 892.4 - 799.3 = 93.1 kJ/mol

CC(=O)C=C(C)CCl + ClCl → Cl + CC(=O)C=C(C)C(Cl)Cl
Broken: H-C in CC(=O)C=C(C)CCl 343.5, Cl-Cl in ClCl 242.0
Formed: H-Cl in Cl 431.1, C-Cl in CC(=O)C=C(C)C(Cl)Cl 265.5
ΔH = 585.5 - 696.6 = -111.1 kJ/mol

N#CCOC(=O)NCO + N → NCOC(=O)NCO + C#N
Broken: C-C in N#CCOC(=O)NCO 478.1, N-H in N 448.6
Formed: C-N in NCOC(=O)NCO 379.8, C-H in C#N 528.3
ΔH = 926.7 - 908.1 = 18.6 kJ/mol

CCOc1cnncn1 + C → Cc1cnncn1 + CCO
Broken: C-O in CCOc1cnncn1 440.9, C-H in C 438.0
Formed: C-C in Cc1cnncn1 415.8, O-H in CCO 438.5
ΔH = 878.9 - 854.3 = 24.6 kJ/mol

CC(=O)CC1COOC1 + N → CC(=O)CN + C1COOC1
Broken: C-C in CC(=O)CC1COOC1 353.8, N-H in N 448.6
Formed: C-N in CC(=O)CN 337.7, C-H in C1COOC1 418.9
ΔH = 802.4 - 756.6 = 45.8 kJ/mol

C#Cc1[nH]ncc1F + Cl → C#CCl + Fc1cn[nH]c1
Broken: C-C in C#Cc1[nH]ncc1F 617.5, Cl-H in Cl 431.1
Formed: C-Cl in C#CCl 458.6, C-H in Fc1cn[nH]c1 507.5
ΔH = 1048.6 - 966.1 = 82.5 kJ/mol